Bond dissociation enthalpy by substituent, calculated (gas phase, 298.15 K, machine-learned potential, ±1.9 kJ/mol)

substituent	molecule	product	bond dissociation enthalpy (kJ/mol)
bromo	O=C(CCO)c1cccc(Br)c1	O=[C]CCO + Brc1c[c]ccc1	412.9
chloro	O=C(CCO)c1cccc(Cl)c1	O=[C]CCO + Clc1c[c]ccc1	413.1
ethynyl	C#Cc1cccc(C(=O)CCO)c1	C#Cc1c[c]ccc1 + O=[C]CCO	414.7
carboxy	O=C(O)c1cccc(C(=O)CCO)c1	O=C(O)c1c[c]ccc1 + O=[C]CCO	415.6
ethyl	CCc1cccc(C(=O)CCO)c1	CCc1c[c]ccc1 + O=[C]CCO	415.7
isopropyl	CC(C)c1cccc(C(=O)CCO)c1	CC(C)c1c[c]ccc1 + O=[C]CCO	415.8
methoxycarbonyl	COC(=O)c1cccc(C(=O)CCO)c1	COC(=O)c1c[c]ccc1 + O=[C]CCO	416.0
benzyl	O=C(CCO)c1cccc(Cc2ccccc2)c1	O=[C]CCO + [c]1cccc(Cc2ccccc2)c1	416.6
amino	Nc1cccc(C(=O)CCO)c1	Nc1c[c]ccc1 + O=[C]CCO	416.8
methoxy	COc1cccc(C(=O)CCO)c1	COc1c[c]ccc1 + O=[C]CCO	417.3
acetamido	CC(=O)Nc1cccc(C(=O)CCO)c1	CC(=O)Nc1c[c]ccc1 + O=[C]CCO	417.4
dimethylamino	CN(C)c1cccc(C(=O)CCO)c1	CN(C)c1c[c]ccc1 + O=[C]CCO	417.5

substituent	molecule	product	bond dissociation enthalpy (kJ/mol)
trimethylsilyl	CC(=O)CC(=O)[Si](C)(C)C	[CH2]C(C)=O + C[Si](C)(C)[C]=O	289.3
mercapto	CC(=O)CC(=O)S	[CH2]C(C)=O + O=[C]S	308.4
methylthio	CSC(=O)CC(C)=O	CS[C]=O + [CH2]C(C)=O	317.1
cyclopropyl	CC(=O)CC(=O)C1CC1	[CH2]C(C)=O + O=[C]C1CC1	326.6
chloro	CC(=O)CC(=O)Cl	[CH2]C(C)=O + O=[C]Cl	327.4
benzyl	CC(=O)CC(=O)Cc1ccccc1	[CH2]C(C)=O + O=[C]Cc1ccccc1	328.2
4-(trifluoromethyl)phenyl	CC(=O)CC(=O)c1ccc(C(F)(F)F)cc1	[CH2]C(C)=O + O=[C]c1ccc(C(F)(F)F)cc1	328.4
cyano	CC(=O)CC(=O)C#N	[CH2]C(C)=O + N#C[C]=O	330.9
dimethylamino	CC(=O)CC(=O)N(C)C	[CH2]C(C)=O + CN(C)[C]=O	333.3
carboxymethyl	CC(=O)CC(=O)CC(=O)O	[CH2]C(C)=O + O=[C]CC(=O)O	334.4
difluoromethyl	CC(=O)CC(=O)C(F)F	[CH2]C(C)=O + O=[C]C(F)F	335.1
carboxy	CC(=O)CC(=O)C(=O)O	[CH2]C(C)=O + O=[C]C(=O)O	339.4

substituent	molecule	product	bond dissociation enthalpy (kJ/mol)
trimethylsilyl	C[Si](C)(C)CCCN	C[Si](C)(C)C[CH]CN + [H]	405.6
chloro	NCCCCl	NC[CH]CCl + [H]	411.8
dimethoxyphosphoryl	COP(=O)(CCCN)OC	COP(=O)(C[CH]CN)OC + [H]	414.3
ethyl	CCCCCN	CCC[CH]CN + [H]	414.7
chloromethyl	NCCCCCl	NC[CH]CCCl + [H]	414.7
H	CCCN	C[CH]CN + [H]	414.7
hydroperoxy	NCCCOO	NC[CH]COO + [H]	414.8
propynyl	CC#CCCCN	CC#CC[CH]CN + [H]	417.4
2-thienyl	NCCCc1cccs1	NC[CH]Cc1cccs1 + [H]	417.7
phenyl	NCCCc1ccccc1	NC[CH]Cc1ccccc1 + [H]	419.5
azidocarbonyl	[N-]=[N+]=NC(=O)CCCN	[N-]=[N+]=NC(=O)C[CH]CN + [H]	420.0
trifluoromethyl	NCCCC(F)(F)F	NC[CH]CC(F)(F)F + [H]	420.7